Reaction thermochemistry, calculated (isolated molecules, 298.15 K, from a machine-learned potential, ±0.03 eV)

reaction,type,ΔH (eV)
O=C(O)c1ccc(C(=O)CCl)nc1 + Cl (hydrogen chloride) ⇌ CC(=O)c1ccc(C(=O)O)cn1 + ClCl (chlorine),reverse of the chlorination of a saturated carbon,1.037
COC(C)(O)c1ccc(C(=O)O)cn1 ⇌ CC(=O)c1ccc(C(=O)O)cn1 + CO (methanol),reverse of the addition of methanol to the carbonyl group,0.417
CC(=O)c1ncc(C(=O)O)cc1[N+](=O)[O-] + O (water) ⇌ CC(=O)c1ccc(C(=O)O)cn1 + O[N+](=O)[O-] (nitric acid),reverse of the nitration of the aromatic ring with nitric acid,0.873
COC(=O)c1ccc(C(C)=O)nc1 + O (water) ⇌ CC(=O)c1ccc(C(=O)O)cn1 + CO (methanol),reverse of the esterification with methanol,0.229